# Computed enthalpies of homolysis (gas phase, 298.15 K, some bonds left out, ±0.02 eV)

## COCOC(=O)C(O)[N+](=O)[O-]

bond	radicals formed	enthalpy of homolysis (eV)
C-N	COCOC(=O)[CH]O + O=[N+][O-]	1.910
C-C	COCO[C]=O + O=[N+]([O-])[CH]O	3.290
C-O	methyl radical ([CH3]) + [O]COC(=O)C(O)[N+](=O)[O-]	3.662
C-O	methoxy radical (C[O]) + [CH2]OC(=O)C(O)[N+](=O)[O-]	3.942
C-H	COCOC(=O)[C](O)[N+](=O)[O-] + hydrogen atom ([H])	3.951
C-O	[CH2]OC + [O]C(=O)C(O)[N+](=O)[O-]	4.144
C-O	COCOC(=O)[CH][N+](=O)[O-] + hydroxyl radical ([OH])	4.202
C-H	[CH2]OCOC(=O)C(O)[N+](=O)[O-] + hydrogen atom ([H])	4.296
C-H	CO[CH]OC(=O)C(O)[N+](=O)[O-] + hydrogen atom ([H])	4.298
C-O	COC[O] + O=[C]C(O)[N+](=O)[O-]	4.327
O-H	COCOC(=O)C([O])[N+](=O)[O-] + hydrogen atom ([H])	4.847

## O=C1OC(S)CC1CO

bond	radicals formed	enthalpy of homolysis (eV)
C-S	O=C1O[CH]CC1CO + sulfanyl radical ([SH])	3.174
C-C	O=C1[CH]CC(S)O1 + [CH2]O	3.642
S-H	O=C1OC([S])CC1CO + hydrogen atom ([H])	3.837
C-H	O=C1OC(S)C[C]1CO + hydrogen atom ([H])	4.070
C-H	O=C1O[C](S)CC1CO + hydrogen atom ([H])	4.096
C-H	O=C1OC(S)CC1[CH]O + hydrogen atom ([H])	4.126
C-O	[CH2]C1CC(S)OC1=O + hydroxyl radical ([OH])	4.187
C-H	O=C1OC(S)[CH]C1CO + hydrogen atom ([H])	4.309
O-H	[O]CC1CC(S)OC1=O + hydrogen atom ([H])	4.645

## COC(=O)C1CCCC(F)N1

bond	radicals formed	enthalpy of homolysis (eV)
C-C	CO[C]=O + FC1CCC[CH]N1	3.789
C-O	methyl radical ([CH3]) + [O]C(=O)C1CCCC(F)N1	3.843
C-H	COC(=O)C1CCC[C](F)N1 + hydrogen atom ([H])	4.246
C-H	COC(=O)C1C[CH]CC(F)N1 + hydrogen atom ([H])	4.319
C-H	[CH2]OC(=O)C1CCCC(F)N1 + hydrogen atom ([H])	4.323
C-O	methoxy radical (C[O]) + O=[C]C1CCCC(F)N1	4.361
C-H	COC(=O)C1CC[CH]C(F)N1 + hydrogen atom ([H])	4.363
C-H	COC(=O)C1[CH]CCC(F)N1 + hydrogen atom ([H])	4.388
N-H	COC(=O)C1CCCC(F)[N]1 + hydrogen atom ([H])	4.407
C-F	COC(=O)C1CCC[CH]N1 + fluorine atom ([F])	4.973

## O=[N+]([O-])CC(O)CCl

bond	radicals formed	enthalpy of homolysis (eV)
C-N	O=[N+][O-] + [CH2]C(O)CCl	2.656
C-C	O=[N+]([O-])C[CH]O + [CH2]Cl	3.637
C-Cl	[CH2]C(O)C[N+](=O)[O-] + chlorine atom ([Cl])	3.674
C-C	[CH2][N+](=O)[O-] + O[CH]CCl	3.717
C-H	O=[N+]([O-])C[C](O)CCl + hydrogen atom ([H])	4.047
C-O	O=[N+]([O-])C[CH]CCl + hydroxyl radical ([OH])	4.165
C-H	O=[N+]([O-])CC(O)[CH]Cl + hydrogen atom ([H])	4.292
C-H	O=[N+]([O-])[CH]C(O)CCl + hydrogen atom ([H])	4.293
O-H	[O]C(CCl)C[N+](=O)[O-] + hydrogen atom ([H])	4.771